# Tautomeric equilibria, computed (isolated molecules, 298.15 K, from a machine-learned potential, ±3 kJ/mol)

tautomer A: tautomer B; ΔH (A to B) (kJ/mol); ΔG (A to B) (kJ/mol); B at equilibrium (%)
- C=C(O)Nc1cncc(C(=O)OC)c1: COC(=O)c1cncc(NC(C)=O)c1; -100; -102; >99
- COC(=O)c1cncc(N=C(C)O)c1: COC(=O)c1cncc(NC(C)=O)c1; -39; -42; >99